Relaxed molecules: calculated positions (Å); atoms in the order of the SMILES, hydrogens last

O1: at (1.83, -0.53, -4.27)
B2: at (2.03, -0.73, -2.93)
O3: at (3.19, -1.32, -2.53)
C4: at (0.99, -0.32, -1.85)
C5: at (-0.24, 0.27, -2.01)
C6: at (-0.92, 0.50, -0.79)
C7: at (-0.20, 0.08, 0.30)
C8: at (-0.60, 0.15, 1.70)
C9: at (-1.74, 0.70, 2.22)
C10: at (-1.82, 0.59, 3.63)
C11: at (-0.73, -0.04, 4.17)
S12: at (0.39, -0.50, 2.96)
S13: at (1.30, -0.59, -0.18)
H14: at (1.00, -0.12, -4.48)
H15: at (3.76, -1.53, -3.27)
H16: at (-0.66, 0.54, -2.97)
H17: at (-1.90, 0.95, -0.72)
H18: at (-2.50, 1.17, 1.61)
H19: at (-2.64, 0.96, 4.22)
H20: at (-0.53, -0.25, 5.20)

Bonds of each atom but hydrogen, with their lengths:
O1: B2 1.37, H14 0.95
B2: O1 1.37, O3 1.36, C4 1.55
O3: B2 1.36, H15 0.96
C4: B2 1.55, C5 1.37, S13 1.72
C5: C4 1.37, C6 1.42, H16 1.08
C6: C5 1.42, C7 1.37, H17 1.08
C7: C6 1.37, C8 1.46, S13 1.71
C8: C7 1.46, C9 1.37, S12 1.73
C9: C8 1.37, C10 1.42, H18 1.08
C10: C9 1.42, C11 1.37, H19 1.08
C11: C10 1.37, S12 1.71, H20 1.07
S12: C8 1.73, C11 1.71
S13: C4 1.72, C7 1.71

Aromatic bonds: C4:C5, C4:S13, C5:C6, C6:C7, C7:S13, C8:C9, C8:S12, C9:C10, C10:C11, C11:S12

SMILES: OB(O)c1ccc(-c2cccs2)s1

N1: at (2.62, 5.03, 1.30)
C2: at (2.21, 4.02, 0.93)
C3: at (1.69, 2.76, 0.49)
C4: at (0.71, 2.10, 1.25)
C5: at (0.22, 0.88, 0.81)
C6: at (0.67, 0.30, -0.37)
C7: at (0.12, -1.01, -0.84)
C8: at (-0.13, -2.08, 0.20)
C9: at (-1.45, -2.13, -0.04)
C10: at (-2.55, -2.95, 0.53)
F11: at (-3.17, -3.65, -0.42)
F12: at (-2.09, -3.81, 1.45)
F13: at (-3.47, -2.18, 1.12)
C14: at (-1.44, -1.06, -1.10)
C15: at (1.65, 0.96, -1.11)
C16: at (2.15, 2.19, -0.70)
H17: at (0.36, 2.55, 2.16)
H18: at (-0.53, 0.37, 1.41)
H19: at (0.69, -1.37, -1.70)
H20: at (0.52, -2.61, 0.88)
H21: at (-1.95, -0.14, -0.84)
H22: at (-1.73, -1.38, -2.10)
H23: at (2.01, 0.52, -2.03)
H24: at (2.91, 2.70, -1.28)

Bonds of each atom but hydrogen, with their lengths:
N1: C2 1.15
C2: N1 1.15, C3 1.43
C3: C2 1.43, C4 1.40, C16 1.40
C4: C3 1.40, C5 1.39, H17 1.07
C5: C4 1.39, C6 1.39, H18 1.09
C6: C5 1.39, C7 1.50, C15 1.39
C7: C6 1.50, C8 1.51, C14 1.58, H19 1.09
C8: C7 1.51, C9 1.34, H20 1.08
C9: C8 1.34, C10 1.49, C14 1.51
C10: C9 1.49, F11 1.33, F12 1.34, F13 1.34
F11: C10 1.33
F12: C10 1.34
F13: C10 1.34
C14: C7 1.58, C9 1.51, H21 1.08, H22 1.09
C15: C6 1.39, C16 1.39, H23 1.08
C16: C3 1.40, C15 1.39, H24 1.08

Double bond: C8=C9
Triple bond: N1#C2
Aromatic bonds: C3:C4, C3:C16, C4:C5, C5:C6, C6:C15, C15:C16

SMILES: N#Cc1ccc([C@H]2C=C(C(F)(F)F)C2)cc1

C1: at (-1.84, 1.69, -1.85)
C2: at (-1.57, 0.45, -1.02)
C3: at (-0.14, 0.37, -0.50)
C4: at (0.14, 1.39, 0.60)
O5: at (-0.26, 0.76, 1.83)
C6: at (-0.22, -0.58, 1.70)
O7: at (-0.44, -1.33, 2.61)
C8: at (0.12, -0.94, 0.26)
C9: at (1.55, -1.40, 0.14)
C10: at (2.30, -2.02, 1.24)
O11: at (2.51, -0.64, 0.88)
H12: at (-1.69, 2.61, -1.27)
H13: at (-1.17, 1.73, -2.71)
H14: at (-2.86, 1.70, -2.22)
H15: at (-1.76, -0.44, -1.62)
H16: at (-2.26, 0.40, -0.17)
H17: at (0.56, 0.50, -1.32)
H18: at (1.20, 1.63, 0.68)
H19: at (-0.44, 2.31, 0.51)
H20: at (-0.54, -1.75, -0.07)
H21: at (1.87, -1.62, -0.87)
H22: at (3.12, -2.67, 1.00)
H23: at (1.81, -2.17, 2.19)

Bonds of each atom but hydrogen, with their lengths:
C1: C2 1.52, H12 1.10, H13 1.09, H14 1.09
C2: C1 1.52, C3 1.52, H15 1.09, H16 1.10
C3: C2 1.52, C4 1.53, C8 1.54, H17 1.09
C4: C3 1.53, O5 1.44, H18 1.09, H19 1.09
O5: C4 1.44, C6 1.35
C6: O5 1.35, O7 1.20, C8 1.52
O7: C6 1.20
C8: C3 1.54, C6 1.52, C9 1.51, H20 1.10
C9: C8 1.51, C10 1.47, O11 1.43, H21 1.08
C10: C9 1.47, O11 1.44, H22 1.07, H23 1.08
O11: C9 1.43, C10 1.44

Double bond: C6=O7

SMILES: CC[C@H]1COC(=O)[C@@H]1[C@@H]1CO1

O1: at (2.53, 1.23, 1.58)
C2: at (1.73, 1.03, 0.69)
C3: at (0.29, 1.46, 0.76)
C4: at (-0.66, 0.37, 0.33)
C5: at (-1.28, 0.41, -0.91)
C6: at (-2.13, -0.62, -1.32)
C7: at (-2.33, -1.68, -0.46)
F8: at (-3.14, -2.68, -0.84)
C9: at (-1.73, -1.76, 0.78)
C10: at (-0.89, -0.72, 1.17)
C11: at (2.24, 0.30, -0.55)
O12: at (3.47, -0.24, -0.35)
Br13: at (2.25, 1.72, -1.96)
H14: at (0.11, 1.77, 1.79)
H15: at (0.18, 2.33, 0.11)
H16: at (-1.10, 1.24, -1.58)
H17: at (-2.62, -0.60, -2.28)
H18: at (-1.92, -2.61, 1.42)
H19: at (-0.41, -0.76, 2.14)
H20: at (1.55, -0.44, -0.95)
H21: at (3.86, 0.25, 0.40)

Bonds of each atom but hydrogen, with their lengths:
O1: C2 1.21
C2: O1 1.21, C3 1.50, C11 1.53
C3: C2 1.50, C4 1.51, H14 1.09, H15 1.09
C4: C3 1.51, C5 1.39, C10 1.40
C5: C4 1.39, C6 1.40, H16 1.08
C6: C5 1.40, C7 1.38, H17 1.08
C7: C6 1.38, F8 1.34, C9 1.38
F8: C7 1.34
C9: C7 1.38, C10 1.39, H18 1.08
C10: C4 1.40, C9 1.39, H19 1.08
C11: C2 1.53, O12 1.36, Br13 2.00, H20 1.09
O12: C11 1.36, H21 0.98
Br13: C11 2.00

Double bond: O1=C2
Aromatic bonds: C4:C5, C4:C10, C5:C6, C6:C7, C7:C9, C9:C10

SMILES: O=C(Cc1ccc(F)cc1)[C@H](O)Br

C1: at (-0.22, -2.24, 2.72)
C2: at (-0.25, -2.18, 1.39)
C3: at (0.60, -1.27, 0.55)
C4: at (1.41, -0.32, 1.32)
C5: at (2.07, 0.48, 1.94)
C6: at (2.86, 1.44, 2.69)
O7: at (-0.29, -0.60, -0.34)
C8: at (0.38, 0.10, -1.36)
C9: at (-0.61, 0.75, -2.26)
C10: at (-1.93, 0.69, -2.12)
C11: at (-2.87, 1.39, -3.04)
Cl12: at (-3.90, 0.21, -3.92)
H13: at (-0.85, -2.93, 3.26)
H14: at (0.44, -1.59, 3.29)
H15: at (-0.91, -2.82, 0.82)
H16: at (1.28, -1.89, -0.05)
H17: at (3.92, 1.17, 2.67)
H18: at (2.75, 2.44, 2.27)
H19: at (2.55, 1.48, 3.73)
H20: at (1.00, -0.59, -1.94)
H21: at (1.04, 0.85, -0.93)
H22: at (-0.19, 1.32, -3.09)
H23: at (-2.36, 0.12, -1.30)
H24: at (-2.34, 1.96, -3.79)
H25: at (-3.56, 2.03, -2.51)

Bonds of each atom but hydrogen, with their lengths:
C1: C2 1.33, H13 1.08, H14 1.09
C2: C1 1.33, C3 1.50, H15 1.08
C3: C2 1.50, C4 1.47, O7 1.43, H16 1.10
C4: C3 1.47, C5 1.21
C5: C4 1.21, C6 1.45
C6: C5 1.45, H17 1.09, H18 1.09, H19 1.09
O7: C3 1.43, C8 1.41
C8: O7 1.41, C9 1.49, H20 1.09, H21 1.09
C9: C8 1.49, C10 1.33, H22 1.09
C10: C9 1.33, C11 1.49, H23 1.09
C11: C10 1.49, Cl12 1.80, H24 1.08, H25 1.08
Cl12: C11 1.80

Double bonds: C1=C2, C9=C10
Triple bond: C4#C5

SMILES: C=C[C@H](C#CC)OC/C=C/CCl

O1: at (0.29, 0.84, 0.53)
C2: at (0.35, -0.14, -0.22)
C3: at (0.55, -1.52, 0.21)
C4: at (0.73, -1.97, 1.48)
O5: at (0.91, -3.30, 1.62)
B6: at (0.79, -1.16, 2.85)
O7: at (0.64, 0.16, 3.01)
O8: at (1.01, -1.99, 3.92)
C9: at (0.22, 0.05, -1.71)
C10: at (-0.10, 1.47, -2.14)
C11: at (-1.53, 1.85, -1.83)
O12: at (-1.74, 3.16, -2.35)
H13: at (0.56, -2.26, -0.58)
H14: at (1.04, -3.48, 2.56)
H15: at (0.49, 0.59, 2.13)
H16: at (1.05, -1.52, 4.75)
H17: at (-0.52, -0.66, -2.08)
H18: at (1.17, -0.28, -2.14)
H19: at (0.05, 1.56, -3.22)
H20: at (0.57, 2.17, -1.65)
H21: at (-1.70, 1.83, -0.76)
H22: at (-2.22, 1.14, -2.31)
H23: at (-2.60, 3.47, -2.06)

Bonds of each atom but hydrogen, with their lengths:
O1: C2 1.24
C2: O1 1.24, C3 1.46, C9 1.51
C3: C2 1.46, C4 1.36, H13 1.08
C4: C3 1.36, O5 1.35, B6 1.59
O5: C4 1.35, H14 0.97
B6: C4 1.59, O7 1.34, O8 1.37
O7: B6 1.34, H15 0.99
O8: B6 1.37, H16 0.95
C9: C2 1.51, C10 1.52, H17 1.09, H18 1.09
C10: C9 1.52, C11 1.51, H19 1.09, H20 1.09
C11: C10 1.51, O12 1.42, H21 1.08, H22 1.10
O12: C11 1.42, H23 0.96

Double bonds: O1=C2, C3=C4

SMILES: O=C(/C=C(/O)B(O)O)CCCO